# Heats of reaction, calculated (gas phase, 298.15 K, ±0.02 eV)

reaction                                            type                                            ΔH (eV)  ΔG (eV)
CC(C)[N+](=O)[O-] + CCO -> CC(CCO)[N+](=O)[O-] + C  reverse of the exchange of groups with methane  -0.143   -0.052
C=CC(C)[N+](=O)[O-] + O -> CC(CCO)[N+](=O)[O-]      reverse of the loss of water                    -0.465   0.018